Bond lengths and angles, calculated (gas phase, atoms numbered as in the SMILES, hydrogens last)

CCCC(=O)C(=O)CCC(C)=O:

| bond | length (Å) |
| --- | --- |
| C1-C2 | 1.523 |
| C2-C3 | 1.520 |
| C3-C4 | 1.501 |
| C4=O5 | 1.211 |
| C4-C6 | 1.532 |
| C6=O7 | 1.211 |
| C6-C8 | 1.510 |
| C8-C9 | 1.519 |
| C9-C10 | 1.512 |
| C10-C11 | 1.503 |
| C10=O12 | 1.214 |
| C1-H13 | 1.089 |
| C1-H14 | 1.091 |
| C1-H15 | 1.089 |
| C2-H16 | 1.091 |
| C2-H17 | 1.090 |
| C3-H18 | 1.092 |
| C3-H19 | 1.095 |
| C8-H20 | 1.091 |
| C8-H21 | 1.087 |
| C9-H22 | 1.091 |
| C9-H23 | 1.093 |
| C11-H24 | 1.090 |
| C11-H25 | 1.091 |
| C11-H26 | 1.085 |

| angle | value (degrees) |
| --- | --- |
| C1-C2-C3 | 112.5 |
| C2-C3-C4 | 113.5 |
| C3-C4-O5 | 124.8 |
| C3-C4-C6 | 116.4 |
| O5-C4-C6 | 118.8 |
| C4-C6-O7 | 120.0 |
| C4-C6-C8 | 117.5 |
| O7-C6-C8 | 122.4 |
| C6-C8-C9 | 109.5 |
| C8-C9-C10 | 111.0 |
| C9-C10-C11 | 117.2 |
| C9-C10-O12 | 120.7 |
| C11-C10-O12 | 122.1 |

CCCC(=O)C(=O)CN:

| bond | length (Å) |
| --- | --- |
| C1-C2 | 1.521 |
| C2-C3 | 1.517 |
| C3-C4 | 1.501 |
| C4=O5 | 1.211 |
| C4-C6 | 1.537 |
| C6=O7 | 1.210 |
| C6-C8 | 1.514 |
| C8-N9 | 1.446 |
| C1-H10 | 1.089 |
| C1-H11 | 1.090 |
| C1-H12 | 1.090 |
| C2-H13 | 1.090 |
| C2-H14 | 1.090 |
| C3-H15 | 1.094 |
| C3-H16 | 1.094 |
| C8-H17 | 1.091 |
| C8-H18 | 1.091 |
| N9-H19 | 1.012 |
| N9-H20 | 1.012 |

| angle | value (degrees) |
| --- | --- |
| C1-C2-C3 | 111.5 |
| C2-C3-C4 | 113.5 |
| C3-C4-O5 | 124.4 |
| C3-C4-C6 | 116.8 |
| O5-C4-C6 | 118.8 |
| C4-C6-O7 | 119.9 |
| C4-C6-C8 | 116.6 |
| O7-C6-C8 | 123.4 |
| C6-C8-N9 | 115.2 |

CCCC(=O)C(=O)CSC:

| bond | length (Å) |
| --- | --- |
| C1-C2 | 1.521 |
| C2-C3 | 1.517 |
| C3-C4 | 1.500 |
| C4=O5 | 1.210 |
| C4-C6 | 1.538 |
| C6=O7 | 1.212 |
| C6-C8 | 1.497 |
| C8-S9 | 1.813 |
| S9-C10 | 1.801 |
| C1-H11 | 1.090 |
| C1-H12 | 1.090 |
| C1-H13 | 1.088 |
| C2-H14 | 1.090 |
| C2-H15 | 1.091 |
| C3-H16 | 1.092 |
| C3-H17 | 1.096 |
| C8-H18 | 1.086 |
| C8-H19 | 1.087 |
| C10-H20 | 1.087 |
| C10-H21 | 1.088 |
| C10-H22 | 1.087 |

| angle | value (degrees) |
| --- | --- |
| C1-C2-C3 | 111.6 |
| C2-C3-C4 | 113.5 |
| C3-C4-O5 | 124.6 |
| C3-C4-C6 | 116.4 |
| O5-C4-C6 | 119.0 |
| C4-C6-O7 | 120.1 |
| C4-C6-C8 | 116.1 |
| O7-C6-C8 | 123.7 |
| C6-C8-S9 | 105.0 |
| C8-S9-C10 | 99.2 |

CCCC(=O)C(=O)C[N+](=O)[O-]:

| bond | length (Å) |
| --- | --- |
| C1-C2 | 1.521 |
| C2-C3 | 1.518 |
| C3-C4 | 1.496 |
| C4=O5 | 1.210 |
| C4-C6 | 1.531 |
| C6=O7 | 1.205 |
| C6-C8 | 1.517 |
| C8-N9 | 1.492 |
| N9=O10 | 1.225 |
| N9-O11 | 1.214 |
| C1-H12 | 1.088 |
| C1-H13 | 1.090 |
| C1-H14 | 1.090 |
| C2-H15 | 1.090 |
| C2-H16 | 1.090 |
| C3-H17 | 1.095 |
| C3-H18 | 1.094 |
| C8-H19 | 1.086 |
| C8-H20 | 1.085 |

| angle | value (degrees) |
| --- | --- |
| C1-C2-C3 | 111.5 |
| C2-C3-C4 | 113.3 |
| C3-C4-O5 | 125.6 |
| C3-C4-C6 | 117.0 |
| O5-C4-C6 | 117.4 |
| C4-C6-O7 | 122.0 |
| C4-C6-C8 | 115.6 |
| O7-C6-C8 | 122.3 |
| C6-C8-N9 | 109.3 |
| C8-N9-O10 | 116.3 |
| C8-N9-O11 | 117.8 |
| O10-N9-O11 | 126.0 |